Calculated enthalpies of homolysis (isolated molecules, 298.15 K, from a machine-learned potential, ±0.018 eV):

CC(C)(C)C=[N+]=[N-]:

| bond | radicals formed | enthalpy of homolysis (eV) |
| --- | --- | --- |
| C-H | [CH2]C(C)(C)C=[N+]=[N-] + [H] (hydrogen atom) | 4.409 |
| C-H | CC(C)(C)[C]=[N+]=[N-] + [H] (hydrogen atom) | 4.156 |
| C-C | C[C](C)C (tert-butyl radical) + [CH]=[N+]=[N-] | 3.616 |
| C-C | [CH3] (methyl radical) + C[C](C)C=[N+]=[N-] | 2.664 |

CC(C)C=[N+]=[N-]:

| bond | radicals formed | enthalpy of homolysis (eV) |
| --- | --- | --- |
| C-H | [CH2]C(C)C=[N+]=[N-] + [H] (hydrogen atom) | 4.425 |
| C-H | CC(C)[C]=[N+]=[N-] + [H] (hydrogen atom) | 4.131 |
| C-C | C[CH]C (isopropyl radical) + [CH]=[N+]=[N-] | 3.658 |
| C-H | C[C](C)C=[N+]=[N-] + [H] (hydrogen atom) | 3.075 |
| C-C | [CH3] (methyl radical) + C[CH]C=[N+]=[N-] | 2.719 |

CP(C)C=[N+]=[N-]:

| bond | radicals formed | enthalpy of homolysis (eV) |
| --- | --- | --- |
| C-H | [CH2]P(C)C=[N+]=[N-] + [H] (hydrogen atom) | 4.246 |
| C-H | CP(C)[C]=[N+]=[N-] + [H] (hydrogen atom) | 3.995 |
| C-P | C[P]C + [CH]=[N+]=[N-] | 3.267 |
| C-P | [CH3] (methyl radical) + C[P]C=[N+]=[N-] | 2.932 |

CS(=O)C=[N+]=[N-]:

| bond | radicals formed | enthalpy of homolysis (eV) |
| --- | --- | --- |
| C-H | [CH2]S(=O)C=[N+]=[N-] + [H] (hydrogen atom) | 4.406 |
| C-H | CS(=O)[C]=[N+]=[N-] + [H] (hydrogen atom) | 4.076 |
| C-S | [CH3] (methyl radical) + [N-]=[N+]=C[S]=O | 2.282 |
| C-S | C[S]=O + [CH]=[N+]=[N-] | 2.157 |

C[Si](C)(C)C=[N+]=[N-]:

| bond | radicals formed | enthalpy of homolysis (eV) |
| --- | --- | --- |
| C-H | [CH2][Si](C)(C)C=[N+]=[N-] + [H] (hydrogen atom) | 4.374 |
| C-Si | C[Si](C)C + [CH]=[N+]=[N-] | 4.133 |
| C-H | C[Si](C)(C)[C]=[N+]=[N-] + [H] (hydrogen atom) | 4.115 |
| C-Si | [CH3] (methyl radical) + C[Si](C)C=[N+]=[N-] | 3.915 |

N#CC=[N+]=[N-]:

| bond | radicals formed | enthalpy of homolysis (eV) |
| --- | --- | --- |
| C-C | [C]#N + [CH]=[N+]=[N-] | 5.054 |
| C-H | N#C[C]=[N+]=[N-] + [H] (hydrogen atom) | 4.255 |